# Computed conformers of O[C@H]1CCC[C@H]1C[C@@H]1CC[C@@H]([C@H](F)C2CCCCCC2)N1 (gas phase, atoms numbered as in the SMILES, hydrogens last, from a machine-learned potential, ±0.1 kcal/mol)

| conformer | shape | energy above the lowest (kcal/mol) |
| --- | --- | --- |
| 1 | H22-O1-C2-C3 60°; C5-C6-C7-C8 176°; C6-C7-C8-C9 170°; C10-C11-C12-F13 63°; C11-C12-C14-C15 -180° | 0.00 |
| 2 | H22-O1-C2-C3 60°; C5-C6-C7-C8 -77°; C6-C7-C8-C9 -178°; C10-C11-C12-F13 -60°; C11-C12-C14-C15 -178° | 1.00 |
| 3 | H22-O1-C2-C3 60°; C5-C6-C7-C8 -64°; C6-C7-C8-C9 -74°; C10-C11-C12-F13 62°; C11-C12-C14-C15 -180° | 1.70 |
| 4 | H22-O1-C2-C3 -143°; C5-C6-C7-C8 41°; C6-C7-C8-C9 -179°; C10-C11-C12-F13 -53°; C11-C12-C14-C15 160°; hydrogen bond O1-H···N21 1.78 Å | 1.83 |
| 5 | H22-O1-C2-C3 59°; C5-C6-C7-C8 -179°; C6-C7-C8-C9 -180°; C10-C11-C12-F13 -63°; C11-C12-C14-C15 -80° | 1.86 |